# Conformers, calculated (isolated molecules, atoms numbered as in the SMILES, hydrogens last, from a machine-learned potential, ±0.4 kJ/mol)

## C1CC[C@H]2CSCC[C@H]2CNC1

{"conformer": "1", "shape": "C3 on C4 axial; C10 on C9 equatorial", "energy_above_the_lowest_kj_per_mol": 0.0}
{"conformer": "2", "shape": "C3 on C4 equatorial; C10 on C9 axial", "energy_above_the_lowest_kj_per_mol": 15.0}
{"conformer": "3", "shape": "differs in other angles", "energy_above_the_lowest_kj_per_mol": 24.4}
{"conformer": "4", "shape": "differs in other angles", "energy_above_the_lowest_kj_per_mol": 25.3}
{"conformer": "5", "shape": "differs in other angles", "energy_above_the_lowest_kj_per_mol": 29.2}

## C1CC[C@H]2CSCC[C@@H]2CNC1

{"conformer": "1", "shape": "C3 on C4 equatorial; C10 on C9 equatorial", "energy_above_the_lowest_kj_per_mol": 0.0}
{"conformer": "2", "shape": "C3 on C4 equatorial; C10 on C9 equatorial", "energy_above_the_lowest_kj_per_mol": 7.8}
{"conformer": "3", "shape": "differs in other angles", "energy_above_the_lowest_kj_per_mol": 13.5}
{"conformer": "4", "shape": "differs in other angles", "energy_above_the_lowest_kj_per_mol": 17.8}
{"conformer": "5", "shape": "differs in other angles", "energy_above_the_lowest_kj_per_mol": 18.8}

## C=CC/C=N\CBr

{"conformer": "1", "shape": "C1-C2-C3-C4 -109°; C2-C3-C4-N5 -114°; C4-N5-C6-Br7 75°", "energy_above_the_lowest_kj_per_mol": 0.0}
{"conformer": "2", "shape": "C1-C2-C3-C4 11°; C2-C3-C4-N5 -93°; C4-N5-C6-Br7 -87°", "energy_above_the_lowest_kj_per_mol": 0.6}
{"conformer": "3", "shape": "C1-C2-C3-C4 -112°; C2-C3-C4-N5 -137°; C4-N5-C6-Br7 -74°", "energy_above_the_lowest_kj_per_mol": 1.6}
{"conformer": "4", "shape": "C1-C2-C3-C4 20°; C2-C3-C4-N5 -120°; C4-N5-C6-Br7 74°", "energy_above_the_lowest_kj_per_mol": 2.7}

## O=C(Nc1csc(CCSc2ccccn2)c1)Nc1cnno1

{"conformer": "1", "shape": "O1-C2-N3-C4 -178°; C2-N3-C4-C5 -52°; S6-C7-C8-C9 88°; C7-C8-C9-S10 64°; C8-C9-S10-C11 -92°", "energy_above_the_lowest_kj_per_mol": 0.0}
{"conformer": "2", "shape": "O1-C2-N3-C4 -11°; C2-N3-C4-C5 25°; S6-C7-C8-C9 -108°; C7-C8-C9-S10 58°; C8-C9-S10-C11 -87°", "energy_above_the_lowest_kj_per_mol": 14.1}
{"conformer": "3", "shape": "O1-C2-N3-C4 -174°; C2-N3-C4-C5 -63°; S6-C7-C8-C9 -91°; C7-C8-C9-S10 -175°; C8-C9-S10-C11 77°", "energy_above_the_lowest_kj_per_mol": 14.2}
{"conformer": "4", "shape": "O1-C2-N3-C4 0°; C2-N3-C4-C5 1°; S6-C7-C8-C9 -75°; C7-C8-C9-S10 177°; C8-C9-S10-C11 -78°", "energy_above_the_lowest_kj_per_mol": 15.9}

## CP(C)OC/C=C/c1[nH]c(/C(N)=N/O)cc1C=O

{"conformer": "1", "shape": "C1-P2-O4-C5 138°; P2-O4-C5-C6 103°; O4-C5-C6-C7 1°; C6-C7-C8-N9 -10°; N9-C10-C11-N12 -172°", "energy_above_the_lowest_kj_per_mol": 0.0}
{"conformer": "2", "shape": "C1-P2-O4-C5 106°; P2-O4-C5-C6 -75°; O4-C5-C6-C7 116°; C6-C7-C8-N9 0°; N9-C10-C11-N12 175°", "energy_above_the_lowest_kj_per_mol": 1.8}
{"conformer": "3", "shape": "C1-P2-O4-C5 117°; P2-O4-C5-C6 -103°; O4-C5-C6-C7 -2°; C6-C7-C8-N9 7°; N9-C10-C11-N12 -178°", "energy_above_the_lowest_kj_per_mol": 2.0}
{"conformer": "4", "shape": "C1-P2-O4-C5 129°; P2-O4-C5-C6 -171°; O4-C5-C6-C7 0°; C6-C7-C8-N9 -3°; N9-C10-C11-N12 176°", "energy_above_the_lowest_kj_per_mol": 4.7}
{"conformer": "5", "shape": "C1-P2-O4-C5 45°; P2-O4-C5-C6 -101°; O4-C5-C6-C7 131°; C6-C7-C8-N9 -2°; N9-C10-C11-N12 -174°", "energy_above_the_lowest_kj_per_mol": 7.4}

## CP(C)OC/C=C/c1[nH]c(/C(N)=N\O)cc1C=O

{"conformer": "1", "shape": "C1-P2-O4-C5 -155°; P2-O4-C5-C6 -77°; O4-C5-C6-C7 120°; C6-C7-C8-N9 -1°; N9-C10-C11-N12 -171°; hydrogen bond N9-H···O14 2.01 Å", "energy_above_the_lowest_kj_per_mol": 0.0}
{"conformer": "2", "shape": "C1-P2-O4-C5 -157°; P2-O4-C5-C6 -77°; O4-C5-C6-C7 121°; C6-C7-C8-N9 7°; N9-C10-C11-N12 170°; hydrogen bond N9-H···O14 2.01 Å", "energy_above_the_lowest_kj_per_mol": 0.2}
{"conformer": "3", "shape": "C1-P2-O4-C5 105°; P2-O4-C5-C6 -73°; O4-C5-C6-C7 118°; C6-C7-C8-N9 7°; N9-C10-C11-N12 -172°; hydrogen bond N9-H···O14 1.99 Å", "energy_above_the_lowest_kj_per_mol": 2.4}
{"conformer": "4", "shape": "C1-P2-O4-C5 -141°; P2-O4-C5-C6 -103°; O4-C5-C6-C7 -3°; C6-C7-C8-N9 4°; N9-C10-C11-N12 173°; hydrogen bond N9-H···O14 1.99 Å", "energy_above_the_lowest_kj_per_mol": 2.5}
{"conformer": "5", "shape": "C1-P2-O4-C5 -166°; P2-O4-C5-C6 164°; O4-C5-C6-C7 126°; C6-C7-C8-N9 2°; N9-C10-C11-N12 -171°; hydrogen bond N9-H···O14 2.01 Å", "energy_above_the_lowest_kj_per_mol": 2.9}